Computed isomers (isolated molecules, 298.15 K)

**C10H14O2 (±0.2 kcal/mol)**

isomer: relative enthalpy (kcal/mol)
- COC\C=C/C=C/C=C\[C@H]1CO1: 1.7
- COC/C=C/C=C\C=C/[C@H]1CO1: 1.5
- COC\C=C/C=C/C=C/[C@H]1CO1: 0.2
- COC/C=C/C=C\C=C\[C@H]1CO1: 0.0

**C15H18O2 (±0.3 kcal/mol)**

- CC(=O)[C@H]1CCC(=O)[C@H](Cc2ccccc2)C1: 0.4
- CC(=O)[C@H]1CCC(=O)[C@@H](Cc2ccccc2)C1: 0.0

**C7H13BrOS (±0.5 kcal/mol)**

- C[S@](=O)[C@H](Br)CCC1CC1: 42.5
- C[S@](=O)[C@H](Br)CC1CCC1: 40.5
- CC(C)(C)CC(=S)OCBr: 13.5
- CO[C@H]1CC[C@H](Br)C[C@H]1S: 8.5
- CSCC[C@H](Br)CC(C)=O: 4.6
- CC(C)(C)CSC(=O)CBr: 0.0

**C13H13F3O (±0.3 kcal/mol)**

- C=C[C@H](OC/C=C\C(F)(F)F)c1ccccc1: 3.2
- C=C[C@H](OC/C=C/C(F)(F)F)c1ccccc1: 0.0

**C9H14O (±0.2 kcal/mol)**

- OC/C=C\C=C/C1CCC1: 3.2
- OC/C=C\C=C\C1CCC1: 1.7
- OC/C=C/C=C\C1CCC1: 1.4
- OC/C=C/C=C/C1CCC1: 0.0

**C18H33N3 (±0.3 kcal/mol)**

- C(=C/[C@H]1C[C@H]2CCCCCC[C@H]2CN1)/[C@H]1CCCNCN1: 1.3
- C(=C/[C@@H]1CCCNCN1)/[C@H]1C[C@@H]2CCCCCC[C@H]2CN1: 1.2
- C(=C/[C@@H]1CCCNCN1)/[C@H]1C[C@H]2CCCCCC[C@@H]2CN1: 0.2
- C(=C/[C@H]1C[C@H]2CCCCCC[C@@H]2CN1)/[C@H]1CCCNCN1: 0.0

**C9H13ClOSi (±0.5 kcal/mol)**

- COc1ccc(C[C@H]([SiH3])Cl)cc1: 16.3
- [SiH3]CC[C@H](Cl)Oc1ccccc1: 11.1
- OCC[SiH2]Cc1ccc(Cl)cc1: 0.0

**C5H7NO (±0.17 kcal/mol)**

- N#C[C@H]1CC[C@H]1O: 0.1
- N#C[C@H]1CC[C@@H]1O: 0.0